Enthalpies of isomers of C6H12ClO2P, calculated (isolated molecules, 298.15 K, ±0.8 kJ/mol)

isomer: enthalpy above the lowest of these (kJ/mol)
- CP(C)(=O)[C@@H]1C[C@@H](Cl)CO1: 0
- CP(C)(=O)[C@@H]1C[C@H](Cl)CO1: 1